## Conformers (calculated, isolated molecules, atoms numbered as in the SMILES, hydrogens last, ±0.4 kJ/mol)

### CCC[C@@H](C)OC

{"conformer": "1", "shape": "C1-C2-C3-C4 -179°; C2-C3-C4-C5 175°; C3-C4-O6-C7 162°", "relative_energy_kj_per_mol": 0.0}
{"conformer": "2", "shape": "C1-C2-C3-C4 -60°; C2-C3-C4-C5 -179°; C3-C4-O6-C7 163°", "relative_energy_kj_per_mol": 1.4}
{"conformer": "3", "shape": "C1-C2-C3-C4 174°; C2-C3-C4-C5 62°; C3-C4-O6-C7 162°", "relative_energy_kj_per_mol": 2.8}
{"conformer": "4", "shape": "C1-C2-C3-C4 175°; C2-C3-C4-C5 67°; C3-C4-O6-C7 78°", "relative_energy_kj_per_mol": 3.1}
{"conformer": "5", "shape": "C1-C2-C3-C4 -177°; C2-C3-C4-C5 -61°; C3-C4-O6-C7 165°", "relative_energy_kj_per_mol": 3.5}

### FC(F)(F)c1cc(Cl)cc(Oc2cnns2)c1

{"conformer": "1", "shape": "F1-C2-C5-C6 -150°; C9-C10-O11-C12 80°; C10-O11-C12-C13 -175°", "relative_energy_kj_per_mol": 0.0}
{"conformer": "2", "shape": "F1-C2-C5-C6 90°; C9-C10-O11-C12 73°; C10-O11-C12-C13 8°", "relative_energy_kj_per_mol": 0.5}

### CC(=O)C/C=N/CS

{"conformer": "1", "shape": "C1-C2-C4-C5 -80°; C2-C4-C5-N6 105°; C5-N6-C7-S8 110°; N6-C7-S8-H17 63°", "relative_energy_kj_per_mol": 0.0}
{"conformer": "2", "shape": "C1-C2-C4-C5 -169°; C2-C4-C5-N6 129°; C5-N6-C7-S8 -109°; N6-C7-S8-H17 -60°", "relative_energy_kj_per_mol": 0.2}
{"conformer": "3", "shape": "C1-C2-C4-C5 89°; C2-C4-C5-N6 -107°; C5-N6-C7-S8 110°; N6-C7-S8-H17 61°", "relative_energy_kj_per_mol": 1.7}
{"conformer": "4", "shape": "C1-C2-C4-C5 -168°; C2-C4-C5-N6 129°; C5-N6-C7-S8 114°; N6-C7-S8-H17 65°", "relative_energy_kj_per_mol": 1.7}

### C#CCC(C)(C)NNc1nc(/C=N\O)cc(C(C)C)c1P(C)C

{"conformer": "1", "shape": "C2-C3-C4-C5 -63°; C3-C4-N7-N8 -72°; C4-N7-N8-C9 -107°; N7-N8-C9-N10 13°; N10-C11-C12-N13 2°; hydrogen bond O14-H···N10 1.72 Å", "relative_energy_kj_per_mol": 0.0}
{"conformer": "2", "shape": "C2-C3-C4-C5 53°; C3-C4-N7-N8 59°; C4-N7-N8-C9 -102°; N7-N8-C9-N10 9°; N10-C11-C12-N13 -1°; hydrogen bond O14-H···N10 1.71 Å", "relative_energy_kj_per_mol": 3.1}
{"conformer": "3", "shape": "C2-C3-C4-C5 -65°; C3-C4-N7-N8 -70°; C4-N7-N8-C9 104°; N7-N8-C9-N10 14°; N10-C11-C12-N13 -2°; hydrogen bond O14-H···N10 1.70 Å", "relative_energy_kj_per_mol": 4.6}
{"conformer": "4", "shape": "C2-C3-C4-C5 -60°; C3-C4-N7-N8 53°; C4-N7-N8-C9 -111°; N7-N8-C9-N10 12°; N10-C11-C12-N13 -179°; hydrogen bond N7-H···N10 2.11 Å", "relative_energy_kj_per_mol": 15.0}
{"conformer": "5", "shape": "C2-C3-C4-C5 -61°; C3-C4-N7-N8 -75°; C4-N7-N8-C9 87°; N7-N8-C9-N10 -129°; N10-C11-C12-N13 0°; hydrogen bond O14-H···N10 1.75 Å", "relative_energy_kj_per_mol": 17.3}

### O=C(O)CCC(=O)C(=O)CC(F)F

{"conformer": "1", "shape": "O1-C2-O3-H14 1°; O1-C2-C4-C5 13°; C2-C4-C5-C6 -58°; C4-C5-C6-O7 -57°; C5-C6-C8-O9 23°", "relative_energy_kj_per_mol": 0.0}
{"conformer": "2", "shape": "O1-C2-O3-H14 -2°; O1-C2-C4-C5 -22°; C2-C4-C5-C6 46°; C4-C5-C6-O7 -146°; C5-C6-C8-O9 27°", "relative_energy_kj_per_mol": 2.4}
{"conformer": "3", "shape": "O1-C2-O3-H14 -1°; O1-C2-C4-C5 -1°; C2-C4-C5-C6 64°; C4-C5-C6-O7 27°; C5-C6-C8-O9 -14°", "relative_energy_kj_per_mol": 2.6}
{"conformer": "4", "shape": "O1-C2-O3-H14 1°; O1-C2-C4-C5 26°; C2-C4-C5-C6 -44°; C4-C5-C6-O7 141°; C5-C6-C8-O9 -21°", "relative_energy_kj_per_mol": 4.6}
{"conformer": "5", "shape": "O1-C2-O3-H14 0°; O1-C2-C4-C5 1°; C2-C4-C5-C6 180°; C4-C5-C6-O7 0°; C5-C6-C8-O9 9°", "relative_energy_kj_per_mol": 9.2}

### CC[C@@H](F)S(C)(=O)=O

{"conformer": "1", "shape": "C1-C2-C3-F4 65°; C2-C3-S5-C6 -173°", "relative_energy_kj_per_mol": 0.0}
{"conformer": "2", "shape": "C1-C2-C3-F4 175°; C2-C3-S5-C6 -162°", "relative_energy_kj_per_mol": 3.0}
{"conformer": "3", "shape": "C1-C2-C3-F4 -59°; C2-C3-S5-C6 -88°", "relative_energy_kj_per_mol": 9.2}
{"conformer": "4", "shape": "C1-C2-C3-F4 62°; C2-C3-S5-C6 71°", "relative_energy_kj_per_mol": 17.0}
{"conformer": "5", "shape": "C1-C2-C3-F4 175°; C2-C3-S5-C6 94°", "relative_energy_kj_per_mol": 21.2}